Heats of reaction, computed (isolated molecules, 298.15 K, ±3 kJ/mol)

reaction                                     type                                heat of reaction (kJ/mol)
CCc1ccc(O)nc1 + ClCl → CCc1ccc(O)nc1Cl + Cl  chlorination of the aromatic ring   -130
CCc1ccc(O)nc1 + ClCl → Oc1ccc(CCCl)cn1 + Cl  chlorination of a saturated carbon  -120